Geometry, calculated (gas phase, Å, at the energy minimum)

NC[C@H]1C[C@@H](Oc2nnns2)c2nnnc(C(N)=O)c2S1, C9H10N8O2S2:

31
NC[C@H]1C[C@@H](Oc2nnns2)c2nnnc(C(N)=O)c2S1 C9H10N8O2S2
N 2.5325 2.2107 -0.8399
C 1.9345 0.8896 -0.8406
C 0.5652 0.7911 -1.5290
C 0.0548 -0.6228 -1.7609
C -0.1919 -1.4042 -0.4899
O 1.0575 -1.7563 0.1684
C 1.6936 -2.8018 -0.3288
N 1.3130 -3.5035 -1.3643
N 2.1922 -4.5082 -1.6067
N 3.1944 -4.5888 -0.8265
S 3.1509 -3.3725 0.3532
C -0.9836 -0.6601 0.5486
N -1.4497 -1.4595 1.5128
N -2.1759 -0.9904 2.5007
N -2.5011 0.2892 2.5196
C -2.0847 1.1233 1.5723
C -2.5712 2.5397 1.6995
N -3.2572 2.7981 2.8259
O -2.3352 3.3537 0.8237
C -1.2490 0.7138 0.5185
S -0.6677 1.8283 -0.6841
H 1.9377 2.8715 -0.3569
H 2.6623 2.5534 -1.7826
H 1.8558 0.5513 0.1915
H 2.6181 0.2018 -1.3452
H 0.6481 1.2834 -2.5015
H -0.8897 -0.5797 -2.3075
H 0.7574 -1.1822 -2.3793
H -0.7130 -2.3341 -0.7097
H -3.6460 3.7138 2.9497
H -3.4524 2.0516 3.4688

Rotational constants (GHz): 0.522, 0.161, 0.137

NC[C@H]1C[C@@H]([N+](=O)[O-])[C@H](Br)CC[C@@H]1S, C8H15BrN2O2S:

29
NC[C@H]1C[C@@H]([N+](=O)[O-])[C@H](Br)CC[C@@H]1S C8H15BrN2O2S
N 1.1218 1.5126 -2.5108
C 1.5562 1.6564 -1.1221
C 0.8706 0.6186 -0.2320
C -0.6503 0.8153 -0.2814
C -1.3501 0.4108 1.0173
N -2.7238 1.0316 0.9647
O -2.8921 2.0619 1.5946
O -3.5547 0.4937 0.2495
C -1.4879 -1.0783 1.2580
Br -2.2957 -1.3345 3.0216
C -0.1843 -1.8552 1.1865
C 0.3644 -1.9225 -0.2416
C 1.3228 -0.7961 -0.6257
S 3.0190 -1.1187 -0.0393
H 0.2149 1.9367 -2.6537
H 1.7618 1.9874 -3.1310
H 2.6316 1.4889 -1.0831
H 1.3634 2.6524 -0.7089
H 1.1965 0.8170 0.7940
H -1.1004 0.2981 -1.1292
H -0.8514 1.8822 -0.4117
H -0.8670 0.8932 1.8644
H -2.2156 -1.4885 0.5623
H -0.3913 -2.8616 1.5455
H 0.5458 -1.4270 1.8774
H -0.4753 -1.9267 -0.9419
H 0.8856 -2.8675 -0.3836
H 1.4369 -0.8064 -1.7113
H 2.7485 -1.0737 1.2716

Rotational constants (GHz): 0.667, 0.290, 0.222

NC[C@H]1C[C@H]1[C@@H](O)c1ccnnc1NN, C9H15N5O:

30
NC[C@H]1C[C@H]1[C@@H](O)c1ccnnc1NN C9H15N5O
N -0.0815 -3.2946 1.0603
C 0.8255 -2.4628 1.8680
C 0.1655 -1.1542 2.2017
C 0.9633 0.1208 2.2278
C -0.0502 -0.1045 1.1420
C 0.4128 -0.3533 -0.2762
O -0.4086 -1.2996 -0.9417
C 0.4134 0.9296 -1.0626
C 1.5733 1.5938 -1.3535
C 1.4977 2.8203 -2.0282
N 0.3568 3.3642 -2.4065
N -0.7910 2.7238 -2.1494
C -0.7807 1.5610 -1.5041
N -2.0013 0.9817 -1.2343
N -3.1601 1.4858 -1.8670
H -0.9263 -3.4897 1.5833
H 0.3445 -4.1892 0.8555
H 1.1392 -2.9556 2.7928
H 1.7258 -2.2907 1.2784
H -0.6268 -1.2300 2.9361
H 2.0062 0.0486 1.9487
H 0.7488 0.8516 2.9916
H -0.9747 0.4527 1.2117
H 1.4483 -0.7126 -0.2526
H -0.4193 -2.0982 -0.3774
H 2.5330 1.1849 -1.0652
H 2.3857 3.3843 -2.2752
H -1.9703 -0.0267 -1.2148
H -2.8816 1.8746 -2.7637
H -3.4674 2.2840 -1.3254

Rotational constants (GHz): 1.052, 0.381, 0.326

NC[C@H]1C[C@@H]1[C@H](O)c1ccnnc1NN, C9H15N5O:

30
NC[C@H]1C[C@@H]1[C@H](O)c1ccnnc1NN C9H15N5O
N 0.6767 -2.6270 2.8769
C -0.6209 -2.5822 2.2135
C -0.5900 -2.2414 0.7451
C -1.7491 -1.5249 0.1117
C -0.4531 -0.7998 0.3351
C 0.4144 -0.4746 -0.8506
O 1.8007 -0.5153 -0.5054
C 0.1075 0.8837 -1.4161
C -0.5796 1.0277 -2.5908
C -0.9183 2.3181 -3.0201
N -0.5991 3.4068 -2.3460
N 0.0925 3.2912 -1.2060
C 0.4360 2.0925 -0.7464
N 1.1112 2.0531 0.4569
N 1.6232 3.2542 0.9989
H 1.2652 -3.3413 2.4692
H 1.1587 -1.7433 2.7716
H -1.1050 -3.5485 2.3591
H -1.2369 -1.8436 2.7303
H -0.0815 -2.9639 0.1137
H -2.0131 -1.7818 -0.9042
H -2.5832 -1.2625 0.7455
H -0.4305 -0.0661 1.1317
H 0.2154 -1.2148 -1.6344
H 1.9375 -1.3153 0.0100
H -0.8646 0.1629 -3.1754
H -1.4644 2.4834 -3.9376
H 1.7718 1.2946 0.5163
H 1.8079 3.8905 0.2285
H 0.8705 3.6876 1.5190

Rotational constants (GHz): 1.019, 0.365, 0.306

NC[C@H]1C[C@@H]1S(=O)(=O)c1ccnnc1, C8H11N3O2S:

25
NC[C@H]1C[C@@H]1S(=O)(=O)c1ccnnc1 C8H11N3O2S
N -0.1613 1.5717 -1.7225
C 0.8732 2.1591 -0.8722
C 1.3501 1.1400 0.1235
C 1.7100 1.5157 1.5249
C 0.4154 0.7954 1.2457
S 0.2783 -0.8779 1.7205
O 1.5877 -1.4604 1.6921
O -0.5523 -0.9703 2.8816
C -0.6290 -1.5559 0.3607
C -2.0037 -1.5383 0.3418
C -2.6067 -2.0339 -0.8131
N -1.9311 -2.4992 -1.8606
N -0.5987 -2.5341 -1.8232
C 0.0360 -2.0827 -0.7451
H 0.2235 0.8136 -2.2729
H -0.5079 2.2560 -2.3816
H 0.4298 2.9994 -0.3350
H 1.7355 2.5473 -1.4247
H 1.9109 0.3059 -0.2820
H 1.6172 2.5487 1.8246
H 2.4906 0.9473 2.0066
H -0.5212 1.3306 1.3153
H -2.5788 -1.1646 1.1765
H -3.6819 -2.0569 -0.9181
H 1.1144 -2.1565 -0.7625

Rotational constants (GHz): 0.844, 0.568, 0.417

NC[C@H]1C[C@]2(C(N)=O)[C@H](Cl)CC[C@@](F)(S(N)(=O)=O)[C@H]12, C10H17ClFN3O3S:

36
NC[C@H]1C[C@]2(C(N)=O)[C@H](Cl)CC[C@@](F)(S(N)(=O)=O)[C@H]12 C10H17ClFN3O3S
N 2.1216 1.3066 1.8626
C 1.4135 0.0556 2.1725
C 1.0106 -0.6290 0.8759
C -0.1877 -1.6041 0.9679
C -1.1097 -0.4874 0.4067
C -1.7603 0.3213 1.5382
N -2.6910 -0.3447 2.2622
O -1.4483 1.4729 1.7880
C -2.1548 -0.8242 -0.6596
Cl -3.0764 -2.3112 -0.2069
C -1.5817 -1.0253 -2.0505
C -0.6952 0.1553 -2.4352
C 0.5220 0.1441 -1.5377
F 1.2109 -1.0432 -1.7860
S 1.6825 1.4671 -2.0011
N 2.9842 1.2566 -1.0682
O 2.0702 1.2234 -3.3504
O 1.0516 2.6850 -1.6081
C 0.1681 0.2679 -0.0659
H 2.7129 1.5768 2.6370
H 1.4438 2.0531 1.7557
H 0.5430 0.2270 2.8091
H 2.0921 -0.6007 2.7177
H 1.8953 -1.0479 0.4041
H -0.0920 -2.4269 0.2615
H -0.4454 -1.9982 1.9496
H -3.2071 0.1809 2.9445
H -3.0416 -1.2353 1.9575
H -2.9040 -0.0331 -0.6920
H -2.4046 -1.1340 -2.7547
H -1.0011 -1.9469 -2.0833
H -0.3725 0.0789 -3.4721
H -1.2185 1.1050 -2.3088
H 3.5388 0.4620 -1.3501
H 2.8124 1.3266 -0.0590
H 0.1185 1.3259 0.1792

Rotational constants (GHz): 0.498, 0.274, 0.217